**Reaction enthalpies from bond strengths (computed, gas phase, 298.15 K, bond dissociation enthalpies in kcal/mol, ±0.5 kcal/mol)**

CC(C)(C)C=COP(=O)(O)O + hydrogen sulfide (S) → O=P(O)(O)OC=CS + isobutane (CC(C)C); broken C-C in CC(C)(C)C=COP(=O)(O)O 101.0, S-H in hydrogen sulfide (S) 90.9; formed C-S in O=P(O)(O)OC=CS 90.2, C-H in isobutane (CC(C)C) 96.8; ΔH 191.9 - 187.0 = 4.9 kcal/mol